Computed reaction energies (isolated molecules, 298.15 K, ±0.6 kcal/mol):

| reaction | ΔH (kcal/mol) | ΔG (kcal/mol) |
| --- | --- | --- |
| C#Cc1cc(OC(C)=O)cc(C=C)n1 + C=CC=C (1,3-butadiene) -> C#Cc1cc(OC(C)=O)cc(C2CC=CCC2)n1 | -38.5 | -23.6 |
| C#Cc1cc(OC(C)=O)cc(C=C)n1 + O[N+](=O)[O-] (nitric acid) -> C#Cc1cc(OC(C)=O)c([N+](=O)[O-])c(C=C)n1 + O (water) | -22.2 | -20.7 |
| CN(C)CN=C=S + ClCl (chlorine) -> CN(CCl)CN=C=S + Cl (hydrogen chloride) | -31.2 | -30.5 |
| CN(C)CN=C=S + ClCl (chlorine) -> CN(C)C(Cl)N=C=S + Cl (hydrogen chloride) | -31.1 | -30.4 |
| C#CC(C)=C=O + C (methane) -> C#CC (propyne) + CC=C=O | 3.5 | 2.4 |
| C#CC(C)=C=O + ClCl (chlorine) -> C#CC(=C=O)CCl + Cl (hydrogen chloride) | -26.5 | -26.1 |